## Calculated conformers (isolated molecules, atoms numbered as in the SMILES, hydrogens last, ±0.004 eV)

### Cc1ccc([C@@](N)(C#N)CC(C)C)cc1

conformer,shape,energy above the lowest (eV)
1,C4-C5-C6-N7 46°; C5-C6-N7-H21 178°; C5-C6-C10-C11 -60°; C6-C10-C11-C12 91°,0.000
2,C4-C5-C6-N7 48°; C5-C6-N7-H21 -179°; C5-C6-C10-C11 -48°; C6-C10-C11-C12 172°,0.006
3,C4-C5-C6-N7 -145°; C5-C6-N7-H21 177°; C5-C6-C10-C11 166°; C6-C10-C11-C12 62°,0.035
4,C4-C5-C6-N7 24°; C5-C6-N7-H21 60°; C5-C6-C10-C11 56°; C6-C10-C11-C12 143°,0.037
5,C4-C5-C6-N7 22°; C5-C6-N7-H21 64°; C5-C6-C10-C11 51°; C6-C10-C11-C12 71°,0.052

### Cc1ccc([C@@](N)(C#N)CCl)cc1

conformer,shape,energy above the lowest (eV)
1,C4-C5-C6-N7 38°; C5-C6-N7-H19 64°; C5-C6-C10-Cl11 179°,0.000
2,C4-C5-C6-N7 36°; C5-C6-N7-H19 64°; C5-C6-C10-Cl11 179°,0.000
3,C4-C5-C6-N7 44°; C5-C6-N7-H19 53°; C5-C6-C10-Cl11 -63°,0.071
4,C4-C5-C6-N7 -155°; C5-C6-N7-H19 179°; C5-C6-C10-Cl11 61°,0.121
5,C4-C5-C6-N7 -163°; C5-C6-N7-H19 -68°; C5-C6-C10-Cl11 65°,0.122

### Cc1ccc([C@@](N)(C#N)CF)cc1

conformer,shape,energy above the lowest (eV)
1,C4-C5-C6-N7 -150°; C5-C6-N7-H19 -175°; C5-C6-C10-F11 177°,0.000
2,C4-C5-C6-N7 -144°; C5-C6-N7-H19 170°; C5-C6-C10-F11 -63°,0.080
3,C4-C5-C6-N7 -143°; C5-C6-N7-H19 175°; C5-C6-C10-F11 58°,0.118
4,C4-C5-C6-N7 99°; C5-C6-N7-H19 50°; C5-C6-C10-F11 72°,0.171
5,C4-C5-C6-N7 147°; C5-C6-N7-H19 -58°; C5-C6-C10-F11 174°,0.187

### Cc1ccc([C@@](N)(C#N)CN(C)C)cc1

conformer,shape,energy above the lowest (eV)
1,C4-C5-C6-N7 32°; C5-C6-N7-H21 70°; C5-C6-C10-N11 175°; C6-C10-N11-C12 100°,0.000
2,C4-C5-C6-N7 -151°; C5-C6-N7-H21 69°; C5-C6-C10-N11 175°; C6-C10-N11-C12 100°,0.001
3,C4-C5-C6-N7 39°; C5-C6-N7-H21 58°; C5-C6-C10-N11 -61°; C6-C10-N11-C12 107°,0.070
4,C4-C5-C6-N7 21°; C5-C6-N7-H21 -70°; C5-C6-C10-N11 67°; C6-C10-N11-C12 -102°,0.101

### Cc1ccc(C[C@@](N)(C#N)C(=O)O)cc1

conformer,shape,energy above the lowest (eV)
1,C4-C5-C6-C7 82°; C5-C6-C7-N8 51°; C6-C7-N8-H23 -26°; C6-C7-C11-O12 -43°; C7-C11-O13-H25 -2°; hydrogen bond O13-H···N8 1.88 Å,0.000
2,C4-C5-C6-C7 -90°; C5-C6-C7-N8 61°; C6-C7-N8-H23 -62°; C6-C7-C11-O12 121°; C7-C11-O13-H25 -178°,0.014
3,C4-C5-C6-C7 -95°; C5-C6-C7-N8 175°; C6-C7-N8-H23 172°; C6-C7-C11-O12 74°; C7-C11-O13-H25 176°,0.048
4,C4-C5-C6-C7 96°; C5-C6-C7-N8 -56°; C6-C7-N8-H23 -30°; C6-C7-C11-O12 -39°; C7-C11-O13-H25 -2°; hydrogen bond O13-H···N8 1.91 Å,0.066
5,C4-C5-C6-C7 -93°; C5-C6-C7-N8 174°; C6-C7-N8-H23 -65°; C6-C7-C11-O12 71°; C7-C11-O13-H25 177°,0.082

### Cc1ccc(C[C@@](N)(C#N)C(C)C)cc1

conformer,shape,energy above the lowest (eV)
1,C4-C5-C6-C7 96°; C5-C6-C7-N8 -53°; C6-C7-N8-H23 173°; C6-C7-C11-C12 177°,0.000
2,C4-C5-C6-C7 -85°; C5-C6-C7-N8 -57°; C6-C7-N8-H23 58°; C6-C7-C11-C12 60°,0.031
3,C4-C5-C6-C7 -100°; C5-C6-C7-N8 179°; C6-C7-N8-H23 172°; C6-C7-C11-C12 62°,0.070
4,C4-C5-C6-C7 117°; C5-C6-C7-N8 74°; C6-C7-N8-H23 58°; C6-C7-C11-C12 -60°,0.087
5,C4-C5-C6-C7 97°; C5-C6-C7-N8 -48°; C6-C7-N8-H23 -64°; C6-C7-C11-C12 -52°,0.095